## Enthalpies of homolysis (computed, isolated molecules, 298.15 K, from a machine-learned potential, ±0.5 kcal/mol)

### N=C(O)CB(O)O

bond	radicals formed	enthalpy of homolysis (kcal/mol)
C-O	N=[C]CB(O)O + [OH]	106.0
C-C	N=[C]O + [CH2]B(O)O	94.5
C-B	[CH2]C(=N)O + O[B]O	100.6
B-O	N=C(O)C[B]O + [OH]	150.7
N-H	[N]=C(O)CB(O)O + [H]	99.0
O-H	N=C([O])CB(O)O + [H]	99.7
C-H	N=C(O)[CH]B(O)O + [H]	90.5
O-H	N=C(O)CB([O])O + [H]	116.2

### CSc1cccnc1NC(C)=O

bond	radicals formed	enthalpy of homolysis (kcal/mol)
C-S	[CH3] + CC(=O)Nc1ncccc1[S]	64.9
C-S	C[S] + CC(=O)Nc1[c]cccn1	85.1
C-N	CSc1[c]nccc1 + CC([NH])=O	107.5
C-N	CSc1cccnc1[NH] + C[C]=O	84.0
C-C	CSc1cccnc1N[C]=O + [CH3]	88.6
C-H	[CH2]Sc1cccnc1NC(C)=O + [H]	95.4
C-H	CSc1[c]ccnc1NC(C)=O + [H]	112.9
C-H	CSc1c[c]cnc1NC(C)=O + [H]	114.3
C-H	CSc1cc[c]nc1NC(C)=O + [H]	107.7
N-H	CSc1cccnc1[N]C(C)=O + [H]	98.4
C-H	[CH2]C(=O)Nc1ncccc1SC + [H]	97.9